Vibrations (calculated, gas phase, harmonic)

CNC[Si](C)(C)[C@@H]1C[C@@H](NO)Cc2cscc21, C12H22N2OSSi:

Vibrational wavenumbers, cm⁻¹: 25, 46, 63, 71, 75, 90, 104, 124, 135, 167, 174, 188, 196, 204, 218, 236, 262, 274, 290, 308, 331, 332, 364, 386, 455, 492, 496, 518, 605, 613, 660, 682, 693, 698, 716, 719, 732, 771, 786, 792, 801, 837, 862, 867, 872, 877, 898, 905, 937, 977, 998, 1041, 1066, 1097, 1118, 1131, 1139, 1144, 1167, 1171, 1197, 1208, 1217, 1257, 1261, 1279, 1284, 1293, 1297, 1305, 1332, 1359, 1390, 1411, 1420, 1454, 1459, 1462, 1468, 1470, 1478, 1481, 1491, 1493, 1494, 1503, 1513, 1522, 1583, 2924, 2973, 2991, 3018, 3020, 3023, 3025, 3027, 3034, 3071, 3073, 3092, 3105, 3107, 3108, 3116, 3120, 3235, 3238, 3472, 3522, 3838
Zero-point energy: 864.3 kJ/mol
Entropy at 298.15 K (vibrations below 60 cm^-1 counted as 60): 610.0 J/(mol K)
Rotational constants (GHz): 0.466, 0.300, 0.209

CSc1cccc(C(=O)CNC(C)=O)c1, C11H13NO2S:

Vibrational wavenumbers, cm⁻¹: 17, 42, 47, 55, 62, 67, 134, 144, 178, 196, 215, 248, 252, 311, 362, 410, 424, 432, 475, 495, 514, 604, 629, 650, 661, 697, 718, 754, 796, 833, 911, 922, 975, 988, 993, 997, 1004, 1010, 1013, 1052, 1062, 1114, 1124, 1185, 1196, 1239, 1254, 1280, 1309, 1347, 1362, 1383, 1410, 1460, 1477, 1478, 1490, 1492, 1499, 1511, 1547, 1625, 1633, 1732, 1748, 3034, 3049, 3058, 3065, 3136, 3141, 3153, 3161, 3182, 3198, 3212, 3225, 3627
Zero-point energy: 583.1 kJ/mol
Entropy at 298.15 K (vibrations below 60 cm^-1 counted as 60): 539.4 J/(mol K)
Rotational constants (GHz): 1.396, 0.204, 0.179

Clc1ccc(C2=C[C@@H](Cl)C2)cc1, C10H8Cl2:

Vibrational wavenumbers, cm⁻¹: 43, 45, 96, 104, 227, 261, 275, 320, 399, 413, 440, 469, 523, 546, 639, 650, 726, 752, 835, 839, 859, 908, 941, 966, 980, 983, 1026, 1034, 1079, 1119, 1121, 1124, 1195, 1207, 1213, 1254, 1277, 1304, 1316, 1340, 1435, 1479, 1527, 1611, 1638, 1666, 3061, 3116, 3126, 3187, 3189, 3214, 3216, 3216
Zero-point energy: 392.0 kJ/mol
Entropy at 298.15 K (vibrations below 60 cm^-1 counted as 60): 433.4 J/(mol K)
Rotational constants (GHz): 3.261, 0.240, 0.229

CC(=O)NC[C@@H]([SiH3])N=O, C4H10N2O2Si:

Vibrational wavenumbers, cm⁻¹: 42, 56, 66, 81, 112, 130, 183, 224, 287, 334, 366, 447, 464, 544, 610, 622, 651, 680, 821, 834, 894, 931, 959, 963, 1002, 1017, 1061, 1090, 1120, 1145, 1258, 1284, 1355, 1402, 1408, 1465, 1480, 1494, 1548, 1563, 1740, 2261, 2276, 2290, 3056, 3059, 3079, 3134, 3140, 3155, 3663
Zero-point energy: 375.9 kJ/mol
Entropy at 298.15 K (vibrations below 60 cm^-1 counted as 60): 448.7 J/(mol K)
Rotational constants (GHz): 2.358, 0.787, 0.656

O=C(O)COC(=O)NCCO, C5H9NO5:

Vibrational wavenumbers, cm⁻¹: 51, 70, 73, 93, 124, 178, 222, 291, 306, 349, 404, 451, 500, 515, 573, 594, 648, 667, 722, 798, 857, 882, 905, 953, 1056, 1078, 1108, 1124, 1174, 1204, 1247, 1273, 1297, 1308, 1342, 1398, 1411, 1428, 1443, 1466, 1483, 1512, 1553, 1805, 1822, 3054, 3076, 3091, 3106, 3134, 3151, 3635, 3772, 3799
Zero-point energy: 416.1 kJ/mol
Entropy at 298.15 K (vibrations below 60 cm^-1 counted as 60): 441.1 J/(mol K)
Rotational constants (GHz): 1.843, 0.774, 0.633

CC(C)(C)N1CCC[C@@H]1CO, C9H19NO:

Vibrational wavenumbers, cm⁻¹: 70, 80, 100, 180, 215, 243, 252, 279, 289, 311, 321, 367, 369, 401, 478, 485, 538, 565, 586, 660, 801, 809, 865, 899, 916, 928, 943, 958, 959, 988, 1019, 1039, 1047, 1050, 1077, 1108, 1148, 1166, 1196, 1210, 1233, 1259, 1274, 1275, 1296, 1325, 1336, 1351, 1359, 1384, 1396, 1402, 1406, 1427, 1441, 1485, 1488, 1492, 1496, 1504, 1511, 1512, 1520, 1530, 1534, 2973, 3016, 3029, 3036, 3036, 3041, 3049, 3071, 3087, 3088, 3108, 3109, 3113, 3117, 3120, 3122, 3123, 3127, 3715
Zero-point energy: 725.1 kJ/mol
Entropy at 298.15 K (vibrations below 60 cm^-1 counted as 60): 439.8 J/(mol K)
Rotational constants (GHz): 1.520, 0.925, 0.770